**Enthalpies of isomers of C15H14S (computed, isolated molecules, 298.15 K, machine-learned potential, ±0.3 kcal/mol)**

| isomer | relative enthalpy (kcal/mol) |
| --- | --- |
| C=CC/C=C/c1cccc(-c2cccs2)c1 | 0.0 |
| C=CC/C=C\c1cccc(-c2cccs2)c1 | 0.6 |